Distorted molecules: calculated positions (Å) and forces (eV/Å, ±0.009); atoms in the order of the SMILES, hydrogens last

**N#C[C@@H](Cl)CCc1ccccc1**

Energy above the relaxed shape: 0.153 eV

atom x y z Fx Fy Fz
N1 -1.305 2.031 2.828 0.035 -0.037 -0.011
C2 -0.511 1.227 2.583 -0.046 0.043 0.016
C3 0.449 0.185 2.218 0.012 -0.025 0.023
Cl4 1.534 -0.125 3.604 -0.012 0.005 -0.008
C5 -0.249 -1.101 1.791 -0.012 0.023 -0.009
C6 -1.176 -0.885 0.591 -0.023 0.018 0.010
C7 -0.455 -0.312 -0.600 0.005 -0.010 0.032
C8 0.420 -1.103 -1.346 -0.043 0.029 0.028
C9 1.125 -0.570 -2.417 -2.307 2.183 1.961
C10 0.966 0.770 -2.757 -0.048 0.041 0.046
C11 0.098 1.569 -2.022 0.007 -0.024 -0.005
C12 -0.607 1.029 -0.949 -0.004 0.023 -0.025
H13 1.075 0.565 1.416 0.013 0.011 -0.019
H14 -0.810 -1.493 2.639 -0.007 -0.008 0.007
H15 0.530 -1.821 1.544 0.015 -0.008 -0.005
H16 -1.619 -1.847 0.332 -0.002 -0.011 -0.002
H17 -1.995 -0.223 0.877 0.016 -0.010 0.002
H18 0.544 -2.149 -1.089 0.002 0.006 -0.003
H19 1.741 -1.147 -2.943 2.400 -2.255 -2.049
H20 1.512 1.187 -3.592 -0.001 -0.008 0.007
H21 -0.035 2.609 -2.283 -0.004 0.019 0.002
H22 -1.284 1.654 -0.380 0.003 -0.005 0.003

**C#CC/C(=C/CC)C1CC1**

Energy above the relaxed shape: 11.525 eV

atom x y z Fx Fy Fz
C1 -1.755 -0.970 3.582 -0.991 0.250 -0.606
C2 -0.849 -0.564 2.859 -4.492 -1.481 3.289
C3 0.237 -0.105 2.180 4.602 -0.818 -3.822
C4 0.108 -0.287 0.622 -8.166 4.505 4.425
C5 0.902 -0.871 -0.120 5.026 -4.949 -3.777
C6 0.802 -1.270 -1.571 2.190 -1.407 -1.232
C7 2.149 -0.764 -2.341 -11.600 6.228 -4.104
C8 -1.290 0.422 0.156 47.674 30.086 -1.548
C9 -1.020 1.404 -1.018 -2.178 -1.004 -1.752
C10 -1.056 2.067 0.356 -7.357 -1.216 -2.619
H11 -2.771 -1.220 4.013 2.146 0.354 -0.669
H12 0.437 0.959 2.250 0.244 -0.003 0.835
H13 1.109 -0.811 2.425 -0.655 1.532 0.109
H14 1.765 -1.284 0.385 0.446 -0.089 0.022
H15 -0.113 -0.795 -1.893 0.017 -0.190 -0.955
H16 0.826 -2.421 -1.872 -0.660 2.109 1.520
H17 2.936 -1.060 -1.984 8.299 -2.429 4.842
H18 2.228 -1.091 -3.397 -0.770 0.401 0.378
H19 1.834 0.500 -2.301 2.104 -3.455 -0.324
H20 -1.858 0.037 0.165 -42.595 -27.396 1.523
H21 -1.915 1.421 -1.813 1.504 0.605 2.255
H22 -0.156 1.343 -1.699 0.153 -0.035 1.170
H23 -0.303 2.703 0.692 1.545 -0.007 0.954
H24 -2.201 2.643 0.441 3.509 -1.587 0.088

**Cc1ccc(/C=C\[C@@H](C=O)OC(F)(F)F)cc1**

Energy above the relaxed shape: 1.122 eV

atom x y z Fx Fy Fz
C1 3.248 0.929 2.926 -1.471 1.440 -1.274
C2 2.224 1.045 1.772 -1.813 -2.118 3.642
C3 2.508 1.641 0.623 0.775 1.782 -2.874
C4 1.541 1.802 -0.418 1.027 -0.838 1.914
C5 0.306 1.254 -0.225 -1.343 0.333 -1.859
C6 -0.684 1.348 -1.382 4.067 4.081 2.238
C7 -1.523 0.483 -1.758 -4.072 -3.356 -3.018
C8 -1.733 -0.894 -1.222 -3.075 0.639 -0.390
C9 -3.076 -0.943 -0.410 0.744 0.833 0.956
O10 -3.138 -0.678 0.778 0.072 -0.398 -1.204
O11 -1.952 -1.811 -2.333 1.201 0.383 0.819
C12 -1.574 -3.064 -2.025 -1.783 -1.243 -3.047
F13 -0.305 -3.237 -1.768 0.338 0.183 0.369
F14 -2.311 -3.589 -1.057 0.266 0.012 0.600
F15 -1.879 -3.807 -3.165 0.649 0.833 1.463
C16 -0.009 0.659 1.001 -4.220 -1.046 -0.989
C17 0.856 0.511 1.986 4.640 1.662 0.067
H18 4.147 0.555 2.534 1.222 -0.713 -0.271
H19 2.874 0.342 3.730 -0.203 -0.597 0.515
H20 3.457 1.929 3.303 -0.005 0.037 0.100
H21 3.503 2.078 0.444 -0.454 -0.309 0.200
H22 1.834 2.275 -1.312 0.100 0.493 -0.949
H23 -0.616 2.301 -1.958 -0.057 -0.815 0.546
H24 -2.174 0.701 -2.646 0.640 -0.209 0.905
H25 -0.972 -1.159 -0.572 1.696 -0.916 0.977
H26 -3.973 -1.162 -1.003 -0.041 -0.147 -0.101
H27 -1.073 0.279 1.186 1.547 0.663 -0.470
H28 0.627 0.119 2.927 -0.446 -0.672 1.136

**CS(=O)(=O)[C@@H](O)[C@H](O)Cc1cccs1**

Energy above the relaxed shape: 4.643 eV

atom x y z Fx Fy Fz
C1 0.359 -0.127 -3.595 18.698 1.751 9.875
S2 0.627 -1.134 -2.062 -4.211 -0.032 -3.784
O3 1.937 -0.958 -1.586 1.828 -0.364 0.629
O4 0.009 -2.449 -2.397 1.285 1.834 1.383
C5 -0.420 -0.206 -0.895 -4.667 -2.793 -1.185
O6 -1.836 0.145 -1.379 2.407 -2.603 0.484
C7 -0.622 -1.177 0.255 0.732 0.300 2.597
O8 -1.569 -2.183 -0.044 1.102 0.002 -0.840
C9 -1.209 -0.513 1.490 4.246 4.995 -2.215
C10 -0.169 0.688 1.951 -1.934 -4.416 -0.919
C11 1.000 0.635 2.579 3.376 -3.034 1.282
C12 1.593 1.889 2.811 1.338 -1.184 1.802
C13 0.812 2.913 2.558 -2.286 2.463 -3.207
S14 -0.550 2.201 1.621 -1.372 5.149 0.024
H15 0.992 -0.519 -4.287 2.036 -1.401 -1.876
H16 0.837 0.842 -3.302 -1.101 -0.487 -0.451
H17 -0.412 -0.164 -3.890 -18.823 -0.376 -6.281
H18 0.073 0.657 -0.686 1.384 2.445 0.704
H19 -2.259 -0.776 -1.259 0.523 1.943 -0.239
H20 0.423 -1.525 0.537 -1.202 -0.313 -0.314
H21 -1.107 -2.632 -0.762 -0.491 -0.870 -0.393
H22 -1.308 -1.010 2.339 -0.431 -3.141 3.190
H23 -2.087 0.005 1.279 -1.643 0.549 -0.587
H24 1.580 -0.311 2.849 -1.155 1.268 -0.352
H25 2.509 2.040 3.326 0.778 -0.243 0.218
H26 1.047 4.006 2.435 -0.419 -1.444 0.458

**CN(C)[C@@H](O)/C=C\C(=O)CC#N**

Energy above the relaxed shape: 7.925 eV

atom x y z Fx Fy Fz
C1 -0.279 0.450 2.895 5.699 1.550 0.383
N2 -0.201 1.257 1.778 -3.371 2.963 -5.225
C3 0.183 2.795 1.813 1.148 -4.593 -1.767
C4 0.015 0.639 0.540 5.713 2.448 2.287
O5 1.612 0.056 0.738 -1.724 1.064 2.133
C6 -0.577 -0.619 0.331 -3.906 6.159 10.064
C7 -0.562 -1.193 -0.700 -0.374 -12.011 -15.701
C8 0.501 -1.264 -1.966 -0.095 7.729 3.745
O9 1.384 -0.296 -1.817 -2.612 -4.924 -2.717
C10 0.158 -2.048 -3.261 -0.670 5.601 -1.481
C11 -1.303 -2.341 -3.484 22.954 5.504 4.795
N12 -2.275 -2.603 -3.705 -20.879 -5.436 -4.614
H13 -0.517 1.004 3.691 -2.453 1.921 3.050
H14 -0.674 -0.491 2.857 -1.084 -2.101 -0.421
H15 0.820 0.459 3.175 -0.397 -1.709 0.176
H16 0.140 3.097 0.669 -0.378 0.069 2.910
H17 1.223 2.594 2.072 0.433 1.265 -0.028
H18 -0.315 3.245 2.652 -0.581 0.660 -0.402
H19 0.175 1.344 -0.351 -0.727 -1.093 1.428
H20 1.850 0.042 -0.150 1.028 -0.230 -2.224
H21 -1.476 -0.726 0.983 0.720 -0.487 -0.424
H22 -1.342 -2.038 -1.068 1.394 1.811 1.821
H23 0.772 -2.785 -3.002 1.931 -4.386 -0.142
H24 0.706 -1.417 -4.176 -1.770 -1.773 2.357

**COc1ccc(CO[SiH2]CC(=O)O)cc1**

Energy above the relaxed shape: 0.754 eV

atom x y z Fx Fy Fz
C1 -4.167 -0.658 1.615 -1.940 -1.276 -1.622
O2 -3.233 -1.692 1.285 -2.139 0.313 0.465
C3 -1.993 -1.261 1.167 1.172 -3.706 -0.943
C4 -1.067 -2.304 0.839 -0.318 -0.832 0.715
C5 0.281 -2.097 0.749 -0.817 3.298 -0.075
C6 0.752 -0.727 0.839 -0.329 -0.988 -0.043
C7 2.213 -0.394 0.631 -0.348 -0.248 -0.746
O8 2.640 -0.513 -0.783 -0.134 0.066 1.409
Si9 1.745 -0.149 -2.085 -0.334 -0.627 0.114
C10 0.998 1.573 -2.006 -0.517 -0.953 -1.715
C11 1.873 2.516 -1.394 2.216 2.877 2.736
O12 1.873 2.870 -0.196 -0.130 -0.975 -2.673
O13 2.824 3.034 -2.259 -0.721 -0.480 0.541
C14 -0.192 0.248 1.112 1.678 1.624 0.163
C15 -1.556 -0.029 1.300 1.710 3.054 -0.030
H16 -3.909 -0.182 2.525 0.173 0.447 0.893
H17 -4.249 0.060 0.787 0.324 0.014 0.301
H18 -5.202 -1.130 1.659 1.519 0.366 0.269
H19 -1.452 -3.328 0.808 -0.018 0.459 -0.158
H20 0.958 -2.842 0.503 1.025 -1.443 -0.263
H21 2.833 -1.100 1.192 0.023 0.231 -0.219
H22 2.394 0.631 0.953 0.146 -0.085 -0.030
H23 0.628 -1.118 -2.279 0.076 0.298 0.014
H24 2.645 -0.254 -3.217 0.285 0.051 -0.295
H25 0.763 1.826 -3.058 0.163 0.017 0.529
H26 0.102 1.484 -1.446 -0.859 0.027 0.548
H27 3.409 3.616 -1.748 -0.379 -0.269 0.039
H28 0.198 1.328 1.213 -0.824 -1.731 -0.222
H29 -2.167 0.817 1.470 -0.703 0.468 0.298